## Geometry, calculated (gas phase, Å, at the energy minimum)

11
C4H4O3
O 1.7623 0.3167 1.4338
H -0.5962 -0.9461 1.7657
C 0.3696 -0.4124 -0.1217
H -1.3436 0.6093 -3.2615
O 1.5926 0.3158 0.0101
C -0.2875 -0.0007 -1.3523
H -1.3109 0.5077 0.9889
H 0.5813 -1.4817 -0.1401
C -0.8536 0.3196 -2.3651
O 0.4852 0.8215 1.8623
C -0.3991 -0.0497 1.1798
SMILES: C#C[C@@H]1COOO1

29
C12H13FO3
C 0.9333 2.7881 -0.6698
O 0.1601 0.4806 1.9535
H -0.2355 4.3572 -4.5646
O -0.9855 0.7422 0.0279
H -0.5913 -3.9964 -0.8550
H -1.0724 2.9117 -1.4106
C 0.9475 2.0715 0.4590
C -0.5873 3.6268 -3.8422
H -1.4081 -1.7916 -0.0072
H -0.7476 -0.5552 3.4170
C 0.6225 -4.3310 0.8693
H -1.5922 3.9028 -3.5087
C -0.7530 -0.5728 2.3306
C -0.2895 -1.9028 1.8163
C -0.7224 -2.3845 0.5811
H 1.7179 2.2228 1.1997
H -1.7450 -0.3273 1.9605
C -0.0652 1.0460 0.7533
O 0.3207 3.6272 -2.7662
C -0.2682 -3.6061 0.0984
H 1.7101 3.5259 -0.8282
C -0.0631 2.6947 -1.7783
H -0.0946 1.6803 -2.1906
C 1.0717 -3.8867 2.0994
C 0.6059 -2.6639 2.5662
H 0.9411 -2.2991 3.5282
F 1.0647 -5.5126 0.4087
H -0.6360 2.6425 -4.3176
H 1.7614 -4.4903 2.6699
SMILES: COC/C=C\C(=O)OCc1ccc(F)cc1

17
C5H6N4O2
C -2.1692 -0.8498 -1.0577
H 3.5222 1.7648 0.3039
H 0.1044 0.4524 -1.5719
N -2.0784 -1.3495 1.0218
H 2.8379 0.2307 0.9169
H 2.0443 1.7326 1.3109
N -3.2960 -1.5223 -0.7110
C 2.6117 1.2236 0.5356
N -3.2315 -1.8232 0.5600
O 0.3778 -0.1994 1.5153
C -0.0617 -0.1354 0.3852
C -1.3690 -0.7297 0.0557
N 0.5674 0.4682 -0.6762
C 1.8096 1.1279 -0.7231
H -2.0162 -0.5062 -2.0650
O 2.1580 1.5810 -1.7864
H -1.8113 -1.4657 1.9860
SMILES: CC(=O)NC(=O)c1cnn[nH]1

22
C6H12N2O2
H 1.4009 -1.2091 -1.4778
H 0.2794 0.7951 -2.1092
O 0.7758 1.6595 1.9144
H -2.3314 1.4415 1.5338
C -1.2656 2.2535 0.0162
H 2.5176 0.3253 0.0190
H -0.1243 -3.6910 0.5028
H -1.4733 2.6571 -0.9739
H -2.8867 1.0137 0.0610
C 0.6978 1.0415 0.8699
H -1.1105 -0.0949 -1.4536
C 1.5910 -0.0973 0.4104
H -0.8717 3.0472 0.6454
H 1.1244 -3.3836 -0.7247
H 1.8396 -0.7487 1.2432
C 0.6183 -2.9788 0.1568
C 0.7782 -0.7850 -0.6854
N -0.2115 1.2663 -0.1161
C -0.1334 0.3248 -1.2131
H 1.3570 -2.8273 0.9471
N -2.5013 1.7798 0.5963
O -0.0704 -1.7894 -0.1627
SMILES: CO[C@@H]1CC(=O)N(CN)C1